Computed bond lengths and angles (isolated molecules, atoms numbered as in the SMILES, hydrogens last)

**Cc1cc(C)c(C(F)(F)F)cc1B(O)O**

bond	length (Å)
C1-C2	1.504
C2:C3	1.394
C3:C4	1.392
C4-C5	1.503
C4:C6	1.399
C6-C7	1.501
C7-F8	1.341
C7-F9	1.344
C7-F10	1.337
C6:C11	1.389
C11:C12	1.398
C12-B13	1.569
B13-O14	1.361
B13-O15	1.368
C12:C2	1.407

angle	value (degrees)
C1-C2-C3	118.6
C1-C2-C12	122.3
C3-C2-C12	119.0
C2-C3-C4	123.3
C3-C4-C5	119.6
C3-C4-C6	117.3
C5-C4-C6	123.1
C4-C6-C7	120.5
C4-C6-C11	120.2
C7-C6-C11	119.3
C6-C7-F8	112.2
C6-C7-F9	112.0
C6-C7-F10	112.4
F8-C7-F9	106.5

**NC(=O)n1ccc(S(N)(=O)=O)n1**

bond	length (Å)
N1-C2	1.342
C2=O3	1.205
C2-N4	1.429
N4:C5	1.360
C5:C6	1.371
C6:C7	1.411
C7-S8	1.761
S8-N9	1.628
S8=O10	1.420
S8=O11	1.423
C7:N12	1.324
N12:N4	1.347

angle	value (degrees)
N1-C2-O3	127.5
N1-C2-N4	112.6
O3-C2-N4	119.9
C2-N4-C5	125.2
C2-N4-N12	121.9
C5-N4-N12	112.9
N4-C5-C6	106.6
C5-C6-C7	104.0
C6-C7-S8	126.8
C6-C7-N12	112.7
S8-C7-N12	120.5
C7-S8-N9	106.4
C7-S8-O10	108.1
C7-S8-O11	105.2

**CN[C@@H]1[C@@H](Cc2sncc2P(C)C)[C@H](OC(F)(F)F)CC[C@@H]1NO**

bond	length (Å)
C1-N2	1.457
N2-C3	1.461
C3-C4	1.540
C4-C5	1.535
C5-C6	1.499
C6:S7	1.702
S7:N8	1.641
N8:C9	1.319
C9:C10	1.424
C10-P11	1.820
P11-C12	1.835
P11-C13	1.832
C4-C14	1.523
C14-O15	1.451
O15-C16	1.332
C16-F17	1.319
C16-F18	1.342
C16-F19	1.345
C14-C20	1.519
C20-C21	1.529
C21-C22	1.527
C22-N23	1.466
N23-O24	1.436
C22-C3	1.537
C10:C6	1.385

angle	value (degrees)
C1-N2-C3	112.4
N2-C3-C4	113.4
N2-C3-C22	114.3
C4-C3-C22	109.0
C3-C4-C5	112.5
C3-C4-C14	107.1
C5-C4-C14	112.5
C4-C5-C6	113.0
C5-C6-S7	122.3
C5-C6-C10	129.3
S7-C6-C10	108.4
C6-S7-N8	96.5
S7-N8-C9	108.4
N8-C9-C10	117.5

**CC[Si](C)(C)c1c(C(C)=O)ccc(C)c1NC(C)=O**

bond	length (Å)
C1-C2	1.532
C2-Si3	1.884
Si3-C4	1.868
Si3-C5	1.877
Si3-C6	1.914
C6:C7	1.412
C7-C8	1.490
C8-C9	1.508
C8=O10	1.217
C7:C11	1.392
C11:C12	1.385
C12:C13	1.390
C13-C14	1.499
C13:C15	1.407
C15-N16	1.421
N16-C17	1.370
C17-C18	1.509
C17=O19	1.215
C15:C6	1.405

angle	value (degrees)
C1-C2-Si3	114.0
C2-Si3-C4	108.5
C2-Si3-C5	102.6
C2-Si3-C6	110.4
C4-Si3-C5	112.4
C4-Si3-C6	110.8
C5-Si3-C6	111.8
Si3-C6-C7	121.3
Si3-C6-C15	121.9
C7-C6-C15	116.5
C6-C7-C8	120.6
C6-C7-C11	121.0
C8-C7-C11	117.9
C7-C8-C9	119.3

**OCC[C@@H]1C[C@@H]2SNC[C@@H]2S1**

bond	length (Å)
O1-C2	1.421
C2-C3	1.521
C3-C4	1.531
C4-C5	1.528
C5-C6	1.530
C6-S7	1.842
S7-N8	1.708
N8-C9	1.455
C9-C10	1.538
C10-S11	1.826
S11-C4	1.828
C10-C6	1.546

angle	value (degrees)
O1-C2-C3	112.6
C2-C3-C4	115.7
C3-C4-C5	113.5
C3-C4-S11	116.5
C5-C4-S11	103.2
C4-C5-C6	109.5
C5-C6-S7	116.1
C5-C6-C10	109.7
S7-C6-C10	104.0
C6-S7-N8	96.0
S7-N8-C9	105.2
N8-C9-C10	108.4
C9-C10-S11	112.6
C9-C10-C6	108.3